Calculated electron affinities of radicals (isolated molecules, 298.15 K, ±2 kJ/mol)

| radical | anion | electron affinity (kJ/mol) |
| --- | --- | --- |
| COCC([NH])(O)CC(C)(C)C | COCC([NH-])(O)CC(C)(C)C | 142.0 |
| [CH2]C(=O)c1cnc(C(C)(C)C)cn1 | [CH2-]C(=O)c1cnc(C(C)(C)C)cn1 | 212.2 |
| COCC(N)([O])CC(C)(C)C | COCC(N)([O-])CC(C)(C)C | 226.7 |
| [O]B(O)C1CCSC1CCO | [O-]B(O)C1CCSC1CCO | 377.2 |